**Reaction thermochemistry, calculated (gas phase, 298.15 K, ±1.5 to 4 kJ/mol)**

reaction	type	heat of reaction (kJ/mol)	Gibbs energy of reaction (kJ/mol)	log10 K
C#CCC(O)(C#N)CCC#N + ClCl → C#CCC(O)(C#N)CC(Cl)C#N + Cl	chlorination of a saturated carbon	-87	-84	14.6
C#CCC(O)(C#N)CCC#N + [H][H] → C=CCC(O)(C#N)CCC#N	hydrogenation of the C#C bond to C=C	-175	-138	24.1
C#CCC(O)(C#N)CCC#N + C → C#CC + CC(O)(C#N)CCC#N	exchange of groups with methane	7	1	-0.1
C#CCC(O)(C#N)CCC#N → C#CC=C(C#N)CCC#N + O	loss of water	28	-20	3.5
C#CCC(O)(C#N)CCC#N + ClCl → C#CCC(O)(C#N)C(Cl)CC#N + Cl	chlorination of a saturated carbon	-107	-103	18.1
C#CCC(O)(C#N)CCC#N → C#CCC(C#N)=CCC#N + O	loss of water	43	-6	1.1
C#CCC(O)(C#N)CCC#N + O → C#CCC(O)(CCC#N)C(N)=O	addition of water to the C≡N bond	-102	-52	9.1
C#CCC(O)(C#N)CCC#N + O → C#CCC(O)(C#N)CCC(N)=O	addition of water to the C≡N bond	-86	-35	6.1
c1ccc2scnc2c1 + O[N+](=O)[O-] → O=[N+]([O-])c1ccc2ncsc2c1 + O	nitration of the aromatic ring with nitric acid	-125	-119	20.9
c1ccc2scnc2c1 + ClCl → Clc1nc2ccccc2s1 + Cl	chlorination of the aromatic ring	-116	-114	19.9
c1ccc2scnc2c1 + ClCl → Clc1cccc2scnc12 + Cl	chlorination of the aromatic ring	-115	-113	19.8
c1ccc2scnc2c1 + O[N+](=O)[O-] → O=[N+]([O-])c1nc2ccccc2s1 + O	nitration of the aromatic ring with nitric acid	-99	-94	16.4
CC#CC(=O)CC=O + NO → CC#CC(CC=O)=NO + O	oxime formation	-57	-49	8.7
CC#CC(=O)CC=O + [H][H] → CC#CC(O)CC=O	hydrogenation of the C=O bond	-71	-31	5.4
CC#CC(=O)CC=O + OO → CC#CC(=O)CC(=O)O + O	oxidation of the C(=O)-H group with hydrogen peroxide	-371	-362	63.5
CC#CC(=O)CC=O + ClCl → O=CCC(=O)C#CCCl + Cl	chlorination of a saturated carbon	-94	-91	15.9
CC#CC(=O)CC=O + CO → CC#CC(=O)CC(O)OC	addition of methanol to the carbonyl group	-63	-5	1.0
CC#CC(=O)CC=O + O → CC#CC(=O)CC(O)O	hydration of the carbonyl group	-43	9	-1.5
CC#CC(=O)CC=O + C#N → CC#CC(O)(C#N)CC=O	addition of hydrogen cyanide to the carbonyl group	-37	13	-2.4
CC#CC(=O)CC=O + C → CC#CC(C)=O + CC=O	exchange of groups with methane	-2	-10	1.8
ClCSCCl + OO → O=S(CCl)CCl + O	oxidation of the sulfur atom with hydrogen peroxide	-198	-194	33.9
ClCSCCl + O → OCSCCl + Cl	exchange of chlorine for hydroxyl	14	14	-2.5
ClCSCCl + ClCl → ClCSC(Cl)Cl + Cl	chlorination of a saturated carbon	-99	-98	17.1
CS(=O)(=O)CNS(=O)(=O)CS + ClCl → O=S(=O)(CCl)CNS(=O)(=O)CS + Cl	chlorination of a saturated carbon	-96	-91	16.0
CS(=O)(=O)CNS(=O)(=O)CS + ClCl → CS(=O)(=O)C(Cl)NS(=O)(=O)CS + Cl	chlorination of a saturated carbon	-112	-107	18.8
O=Cc1cc(O)cc(S)c1 + ClCl → O=Cc1cc(S)cc(O)c1Cl + Cl	chlorination of the aromatic ring	-116	-113	19.8
O=Cc1cc(O)cc(S)c1 + C#N → N#CC(O)c1cc(O)cc(S)c1	addition of hydrogen cyanide to the carbonyl group	-37	10	-1.7
O=Cc1cc(O)cc(S)c1 + [H][H] → OCc1cc(O)cc(S)c1	hydrogenation of the C=O bond	-59	-24	4.3
O=Cc1cc(O)cc(S)c1 + C → C=O + Cc1cc(O)cc(S)c1	exchange of groups with methane	51	43	-7.5
O=Cc1cc(O)cc(S)c1 + O[N+](=O)[O-] → O=Cc1cc(O)c([N+](=O)[O-])c(S)c1 + O	nitration of the aromatic ring with nitric acid	-110	-101	17.7
O=Cc1cc(O)cc(S)c1 + NO → ON=Cc1cc(O)cc(S)c1 + O	oxime formation	-53	-48	8.4
O=Cc1cc(O)cc(S)c1 + CN → CN=Cc1cc(O)cc(S)c1 + O	imine formation with methylamine	-23	-18	3.2
O=Cc1cc(O)cc(S)c1 + O[N+](=O)[O-] → O=Cc1cc(O)cc(S)c1[N+](=O)[O-] + O	nitration of the aromatic ring with nitric acid	-96	-88	15.4
C=NOC(=O)CCC(C)=O + [H][H] → C=NOC(=O)CCC(C)O	hydrogenation of the C=O bond	-55	-18	3.1
C=NOC(=O)CCC(C)=O + O → C=NOC(=O)CCC(C)(O)O	hydration of the carbonyl group	-25	27	-4.7
C=NOC(=O)CCC(C)=O + NO → C=NOC(=O)CCC(C)=NO + O	oxime formation	-39	-37	6.4
C=NOC(=O)CCC(C)=O + C#N → C=NOC(=O)CCC(C)(O)C#N	addition of hydrogen cyanide to the carbonyl group	-47	3	-0.6
C=NOC(=O)CCC(C)=O + C → C=NOC(C)=O + CCC(C)=O	exchange of groups with methane	15	3	-0.5
C=NOC(=O)CCC(C)=O + C → C=NOC(=O)CCC + CC=O	exchange of groups with methane	46	35	-6.2
C=NOC(=O)CCC(C)=O + ClCl → C=NOC(=O)CC(Cl)C(C)=O + Cl	chlorination of a saturated carbon	-113	-112	19.7
C=NOC(=O)CCC(C)=O + CO → C=NOC(=O)CCC(C)(O)OC	addition of methanol to the carbonyl group	-30	29	-5.1
O=C(O)CCC(=O)OP(=O)(O)O + C → CCCC(=O)O + O=COP(=O)(O)O	exchange of groups with methane	49	38	-6.6
O=C(O)CCC(=O)OP(=O)(O)O + ClCl → O=C(O)CC(Cl)C(=O)OP(=O)(O)O + Cl	chlorination of a saturated carbon	-94	-92	16.1
O=C(O)CCC(=O)OP(=O)(O)O + ClCl → O=C(CC(Cl)C(=O)O)OP(=O)(O)O + Cl	chlorination of a saturated carbon	-92	-88	15.4
O=C(O)CCC(=O)OP(=O)(O)O + CN → CNC(=O)CCC(=O)OP(=O)(O)O + O	condensation of the acid with methylamine	-25	-22	3.9
O=C(O)CCC(=O)OP(=O)(O)O + CO → COC(=O)CCC(=O)OP(=O)(O)O + O	esterification with methanol	-28	-17	3.0
O=C(O)CCC(=O)OP(=O)(O)O + O → O=C(O)CCC(=O)O + O=P(O)(O)O	hydrolysis of the phosphate	-16	-23	3.9
O=C(O)CCC(=O)OP(=O)(O)O → CCC(=O)OP(=O)(O)O + O=C=O	loss of carbon dioxide	-27	-75	13.2
O=C(O)CCC(=O)OP(=O)(O)O + C → CC(=O)O + CCC(=O)OP(=O)(O)O	exchange of groups with methane	11	-4	0.6
CCc1ncc(NC(C)=O)cn1 + O → CC(=O)O + CCc1ncc(N)cn1	hydrolysis of the C(=O)-N bond	4	-2	0.3
CCc1ncc(NC(C)=O)cn1 + C → CC + CC(=O)Nc1cnc(C)nc1	exchange of groups with methane	11	5	-0.9
CCc1ncc(NC(C)=O)cn1 + O[N+](=O)[O-] → CCc1ncc(NC(C)=O)c([N+](=O)[O-])n1 + O	nitration of the aromatic ring with nitric acid	-119	-111	19.5
CCc1ncc(NC(C)=O)cn1 + ClCl → CCc1ncc(NC(C)=O)c(Cl)n1 + Cl	chlorination of the aromatic ring	-137	-133	23.4
CCc1ncc(NC(C)=O)cn1 + ClCl → CCc1ncc(NC(=O)CCl)cn1 + Cl	chlorination of a saturated carbon	-112	-106	18.6
CCc1ncc(NC(C)=O)cn1 + ClCl → CC(=O)Nc1cnc(C(C)Cl)nc1 + Cl	chlorination of a saturated carbon	-121	-117	20.6
CC#CS + [H][H] → CC=CS	hydrogenation of the C#C bond to C=C	-171	-130	22.7
CC#CS + C → C#CS + CC	exchange of groups with methane	31	33	-5.8
CS(=O)(=O)CN=CCCc1ccccc1 + O[N+](=O)[O-] → CS(=O)(=O)CN=CCCc1ccc([N+](=O)[O-])cc1 + O	nitration of the aromatic ring with nitric acid	-131	-121	21.2
CS(=O)(=O)CN=CCCc1ccccc1 + ClCl → CS(=O)(=O)CN=CCCc1ccccc1Cl + Cl	chlorination of the aromatic ring	-122	-118	20.8
CS(=O)(=O)CN=CCCc1ccccc1 + ClCl → CS(=O)(=O)CN=CCCc1ccc(Cl)cc1 + Cl	chlorination of the aromatic ring	-125	-120	20.9
CS(=O)(=O)CN=CCCc1ccccc1 + ClCl → CS(=O)(=O)C(Cl)N=CCCc1ccccc1 + Cl	chlorination of a saturated carbon	-115	-109	19.1
CS(=O)(=O)CN=CCCc1ccccc1 + ClCl → O=S(=O)(CCl)CN=CCCc1ccccc1 + Cl	chlorination of a saturated carbon	-101	-94	16.6
CS(=O)(=O)CN=CCCc1ccccc1 + O[N+](=O)[O-] → CS(=O)(=O)CN=CCCc1ccccc1[N+](=O)[O-] + O	nitration of the aromatic ring with nitric acid	-122	-112	19.7
CS(=O)(=O)CN=CCCc1ccccc1 + C → CCC=NCS(C)(=O)=O + Cc1ccccc1	exchange of groups with methane	16	0	0.0
CS(=O)(=O)CN=CCCc1ccccc1 + C → CC=NCS(C)(=O)=O + CCc1ccccc1	exchange of groups with methane	16	1	-0.2
BrC1C=CC2=CC=CC21 + [H][H] → BrC1C=CC2=CCCC21	hydrogenation of the C=C bond	-119	-82	14.4
BrC1C=CC2=CC=CC21 + ClCl → ClC1(Br)C=CC2=CC=CC21 + Cl	chlorination of a saturated carbon	-114	-111	19.4
BrC1C=CC2=CC=CC21 + Br → BrC1C=C2C=CC(Br)C2C1	addition of hydrogen bromide to the C=C bond	-77	-31	5.5
BrC1C=CC2=CC=CC21 + Cl → ClC1C=CC2=CC=CC21 + Br	exchange of bromine for chlorine	9	9	-1.5
BrC1C=CC2=CC=CC21 + Br → BrC1CC2=CC=CC2C1Br	addition of hydrogen bromide to the C=C bond	-62	-16	2.9
BrC1C=CC2=CC=CC21 + Cl → ClC1CC2=CC=CC2C1Br	addition of hydrogen chloride to the C=C bond	-54	-8	1.4
BrC1C=CC2=CC=CC21 + BrBr → BrC1C=C2C=CC(Br)C2C1Br	addition of bromine to the C=C bond	-118	-70	12.2